Calculated conformers (isolated molecules, atoms numbered as in the SMILES, hydrogens last, from a machine-learned potential, ±0.4 kJ/mol):

**Cc1nccc(NS(=O)(=O)c2cnncn2)c1Oc1ccno1**

{"conformer": "1", "shape": "C5-C6-N7-S8 44°; C6-N7-S8-O9 170°; N7-S8-C11-C12 -140°; C6-C17-O18-C19 108°; C17-O18-C19-C20 -177°", "energy_above_the_lowest_kj_per_mol": 0.00}
{"conformer": "2", "shape": "C5-C6-N7-S8 49°; C6-N7-S8-O9 -40°; N7-S8-C11-C12 125°; C6-C17-O18-C19 91°; C17-O18-C19-C20 -149°", "energy_above_the_lowest_kj_per_mol": 6.74}
{"conformer": "3", "shape": "C5-C6-N7-S8 33°; C6-N7-S8-O9 170°; N7-S8-C11-C12 -140°; C6-C17-O18-C19 -104°; C17-O18-C19-C20 9°", "energy_above_the_lowest_kj_per_mol": 8.95}
{"conformer": "4", "shape": "C5-C6-N7-S8 -32°; C6-N7-S8-O9 -169°; N7-S8-C11-C12 137°; C6-C17-O18-C19 116°; C17-O18-C19-C20 162°", "energy_above_the_lowest_kj_per_mol": 12.04}

**CC(=O)N[C@@H]1C[C@@H](C)CO1**

{"conformer": "1", "shape": "C1-C2-N4-C5 -171°; C2-N4-C5-C6 -80°", "energy_above_the_lowest_kj_per_mol": 0.00}
{"conformer": "2", "shape": "C1-C2-N4-C5 170°; C2-N4-C5-C6 60°", "energy_above_the_lowest_kj_per_mol": 3.88}
{"conformer": "3", "shape": "C1-C2-N4-C5 -168°; C2-N4-C5-C6 -136°", "energy_above_the_lowest_kj_per_mol": 4.89}
{"conformer": "4", "shape": "C1-C2-N4-C5 16°; C2-N4-C5-C6 -176°", "energy_above_the_lowest_kj_per_mol": 4.95}
{"conformer": "5", "shape": "C1-C2-N4-C5 15°; C2-N4-C5-C6 -173°", "energy_above_the_lowest_kj_per_mol": 5.42}

**CC(=O)N[C@@H]1C[C@H](C)CO1**

{"conformer": "1", "shape": "C1-C2-N4-C5 170°; C2-N4-C5-C6 59°", "energy_above_the_lowest_kj_per_mol": 0.00}
{"conformer": "2", "shape": "C1-C2-N4-C5 -172°; C2-N4-C5-C6 -77°", "energy_above_the_lowest_kj_per_mol": 1.41}
{"conformer": "3", "shape": "C1-C2-N4-C5 15°; C2-N4-C5-C6 -172°", "energy_above_the_lowest_kj_per_mol": 1.69}
{"conformer": "4", "shape": "C1-C2-N4-C5 -172°; C2-N4-C5-C6 -79°", "energy_above_the_lowest_kj_per_mol": 1.77}
{"conformer": "5", "shape": "C1-C2-N4-C5 -170°; C2-N4-C5-C6 -83°", "energy_above_the_lowest_kj_per_mol": 2.50}

**C=C(Cl)c1nc(/N=N/c2ncccn2)cn1C(=C)O[C@@H](C)C#N**

{"conformer": "1", "shape": "C1-C2-C4-N5 38°; N5-C6-N7-N8 -4°; N7-N8-C9-N10 136°; C15-N16-C17-C18 51°; N16-C17-O19-C20 -161°", "energy_above_the_lowest_kj_per_mol": 0.00}
{"conformer": "2", "shape": "C1-C2-C4-N5 37°; N5-C6-N7-N8 0°; N7-N8-C9-N10 47°; C15-N16-C17-C18 52°; N16-C17-O19-C20 -161°", "energy_above_the_lowest_kj_per_mol": 0.24}
{"conformer": "3", "shape": "C1-C2-C4-N5 43°; N5-C6-N7-N8 178°; N7-N8-C9-N10 43°; C15-N16-C17-C18 -122°; N16-C17-O19-C20 -175°", "energy_above_the_lowest_kj_per_mol": 7.32}
{"conformer": "4", "shape": "C1-C2-C4-N5 -38°; N5-C6-N7-N8 179°; N7-N8-C9-N10 -47°; C15-N16-C17-C18 105°; N16-C17-O19-C20 -174°", "energy_above_the_lowest_kj_per_mol": 7.35}
{"conformer": "5", "shape": "C1-C2-C4-N5 -38°; N5-C6-N7-N8 4°; N7-N8-C9-N10 -135°; C15-N16-C17-C18 107°; N16-C17-O19-C20 -174°", "energy_above_the_lowest_kj_per_mol": 7.97}

**C=C(Cl)c1nc(/N=N\c2ncccn2)cn1C(=C)O[C@@H](C)C#N**

{"conformer": "1", "shape": "C1-C2-C4-N5 36°; N5-C6-N7-N8 -14°; N7-N8-C9-N10 108°; C15-N16-C17-C18 52°; N16-C17-O19-C20 -163°", "energy_above_the_lowest_kj_per_mol": 0.00}
{"conformer": "2", "shape": "C1-C2-C4-N5 39°; N5-C6-N7-N8 -14°; N7-N8-C9-N10 108°; C15-N16-C17-C18 -117°; N16-C17-O19-C20 -176°", "energy_above_the_lowest_kj_per_mol": 7.27}
{"conformer": "3", "shape": "C1-C2-C4-N5 40°; N5-C6-N7-N8 -17°; N7-N8-C9-N10 112°; C15-N16-C17-C18 56°; N16-C17-O19-C20 54°", "energy_above_the_lowest_kj_per_mol": 14.15}
{"conformer": "4", "shape": "C1-C2-C4-N5 93°; N5-C6-N7-N8 -15°; N7-N8-C9-N10 109°; C15-N16-C17-C18 135°; N16-C17-O19-C20 -57°", "energy_above_the_lowest_kj_per_mol": 15.09}
{"conformer": "5", "shape": "C1-C2-C4-N5 -43°; N5-C6-N7-N8 -12°; N7-N8-C9-N10 108°; C15-N16-C17-C18 120°; N16-C17-O19-C20 179°", "energy_above_the_lowest_kj_per_mol": 15.45}

**C#CCNC(=O)[C@@H](N)OC(C)=O**

{"conformer": "1", "shape": "C2-C3-N4-C5 176°; C3-N4-C5-O6 -5°; N4-C5-C7-N8 155°; C5-C7-N8-H18 169°; C5-C7-O9-C10 88°; hydrogen bond N4-H···O12 2.11 Å", "energy_above_the_lowest_kj_per_mol": 0.00}
{"conformer": "2", "shape": "C2-C3-N4-C5 165°; C3-N4-C5-O6 -4°; N4-C5-C7-N8 155°; C5-C7-N8-H18 169°; C5-C7-O9-C10 88°; hydrogen bond N4-H···O12 2.11 Å", "energy_above_the_lowest_kj_per_mol": 0.13}
{"conformer": "3", "shape": "C2-C3-N4-C5 163°; C3-N4-C5-O6 -3°; N4-C5-C7-N8 169°; C5-C7-N8-H18 -116°; C5-C7-O9-C10 90°; hydrogen bond N4-H···O12 2.04 Å; hydrogen bond N8-H···O6 2.16 Å", "energy_above_the_lowest_kj_per_mol": 5.43}
{"conformer": "4", "shape": "C2-C3-N4-C5 112°; C3-N4-C5-O6 4°; N4-C5-C7-N8 34°; C5-C7-N8-H18 69°; C5-C7-O9-C10 88°", "energy_above_the_lowest_kj_per_mol": 6.36}
{"conformer": "5", "shape": "C2-C3-N4-C5 -140°; C3-N4-C5-O6 -3°; N4-C5-C7-N8 34°; C5-C7-N8-H18 -170°; C5-C7-O9-C10 87°", "energy_above_the_lowest_kj_per_mol": 7.06}